Calculated enthalpies of homolysis (isolated molecules, 298.15 K, some bonds left out, ±0.5 kcal/mol)

O=C(O)CC#CCF

{"bond": "C-C", "radicals_formed": "O=[C]O + [CH2]C#CCF", "enthalpy_of_homolysis_kcal_per_mol": 79.0}
{"bond": "C-H", "radicals_formed": "O=C(O)[CH]C#CCF + [H]", "enthalpy_of_homolysis_kcal_per_mol": 85.3}
{"bond": "C-H", "radicals_formed": "O=C(O)CC#C[CH]F + [H]", "enthalpy_of_homolysis_kcal_per_mol": 89.2}
{"bond": "C-F", "radicals_formed": "[CH2]C#CCC(=O)O + [F]", "enthalpy_of_homolysis_kcal_per_mol": 98.0}
{"bond": "C-O", "radicals_formed": "O=[C]CC#CCF + [OH]", "enthalpy_of_homolysis_kcal_per_mol": 109.1}
{"bond": "O-H", "radicals_formed": "[O]C(=O)CC#CCF + [H]", "enthalpy_of_homolysis_kcal_per_mol": 109.8}
{"bond": "C-C", "radicals_formed": "[CH2]C(=O)O + [C]#CCF", "enthalpy_of_homolysis_kcal_per_mol": 119.2}
{"bond": "C-C", "radicals_formed": "[C]#CCC(=O)O + [CH2]F", "enthalpy_of_homolysis_kcal_per_mol": 123.7}

O=NC(CCCO)C(F)(F)F

{"bond": "C-N", "radicals_formed": "[N]=O + OCCC[CH]C(F)(F)F", "enthalpy_of_homolysis_kcal_per_mol": 36.9}
{"bond": "C-C", "radicals_formed": "O=N[CH]C(F)(F)F + [CH2]CCO", "enthalpy_of_homolysis_kcal_per_mol": 63.2}
{"bond": "C-C", "radicals_formed": "O=N[CH]CCCO + F[C](F)F", "enthalpy_of_homolysis_kcal_per_mol": 66.5}
{"bond": "C-H", "radicals_formed": "O=N[C](CCCO)C(F)(F)F + [H]", "enthalpy_of_homolysis_kcal_per_mol": 69.1}
{"bond": "C-C", "radicals_formed": "[CH2]CC(N=O)C(F)(F)F + [CH2]O", "enthalpy_of_homolysis_kcal_per_mol": 87.1}
{"bond": "C-O", "radicals_formed": "[CH2]CCC(N=O)C(F)(F)F + [OH]", "enthalpy_of_homolysis_kcal_per_mol": 94.3}
{"bond": "C-H", "radicals_formed": "O=NC(CC[CH]O)C(F)(F)F + [H]", "enthalpy_of_homolysis_kcal_per_mol": 94.5}
{"bond": "C-H", "radicals_formed": "O=NC(C[CH]CO)C(F)(F)F + [H]", "enthalpy_of_homolysis_kcal_per_mol": 99.2}
{"bond": "O-H", "radicals_formed": "[O]CCCC(N=O)C(F)(F)F + [H]", "enthalpy_of_homolysis_kcal_per_mol": 105.3}
{"bond": "C-F", "radicals_formed": "O=NC(CCCO)[C](F)F + [F]", "enthalpy_of_homolysis_kcal_per_mol": 124.5}